# Heats of reaction, computed (isolated molecules, 298.15 K, ±4 kJ/mol)

| reaction | ΔH (kJ/mol) |
| --- | --- |
| NC(=O)c1c[nH]c(=O)nc1N + ClCl → NC(=O)c1c(N)nc(=O)[nH]c1Cl + Cl | -106 |
| NC(=O)c1c[nH]c(=O)nc1N + O[N+](=O)[O-] → NC(=O)c1c(N)nc(=O)[nH]c1[N+](=O)[O-] + O | -76 |
| NC(=O)c1c[nH]c(=O)nc1N + C → Cc1c[nH]c(=O)nc1N + NC=O | 48 |
| NC(=O)c1c[nH]c(=O)nc1N + O → N + Nc1nc(=O)[nH]cc1C(=O)O | -6 |
| NCc1c[nH]c(=O)nc1N + O[N+](=O)[O-] → NCc1c(N)nc(=O)[nH]c1[N+](=O)[O-] + O | -96 |
| NCc1c[nH]c(=O)nc1N + ClCl → NCc1c(N)nc(=O)[nH]c1Cl + Cl | -117 |
| NCc1c[nH]c(=O)nc1N + ClCl → Nc1nc(=O)[nH]cc1C(N)Cl + Cl | -137 |
| NCc1c[nH]c(=O)nc1N + C → CN + Cc1c[nH]c(=O)nc1N | 30 |
| Nc1nc(=O)[nH]cc1-c1ccc(C(F)(F)F)cc1 + C → Cc1ccc(-c2c[nH]c(=O)nc2N)cc1 + FC(F)F | 19 |
| Nc1nc(=O)[nH]cc1-c1ccc(C(F)(F)F)cc1 + O[N+](=O)[O-] → Nc1nc(=O)[nH]cc1-c1ccc(C(F)(F)F)cc1[N+](=O)[O-] + O | -100 |
| Nc1nc(=O)[nH]cc1-c1ccc(C(F)(F)F)cc1 + O[N+](=O)[O-] → Nc1nc(=O)[nH]cc1-c1ccc(C(F)(F)F)c([N+](=O)[O-])c1 + O | -89 |
| Nc1nc(=O)[nH]cc1-c1ccc(C(F)(F)F)cc1 + ClCl → Nc1nc(=O)[nH]cc1-c1ccc(C(F)(F)F)cc1Cl + Cl | -115 |
| Nc1nc(=O)[nH]cc1-c1ccc(Cl)cc1 + O[N+](=O)[O-] → Nc1nc(=O)[nH]c([N+](=O)[O-])c1-c1ccc(Cl)cc1 + O | -95 |
| Nc1nc(=O)[nH]cc1-c1ccc(Cl)cc1 + ClCl → Nc1nc(=O)[nH]c(Cl)c1-c1ccc(Cl)cc1 + Cl | -117 |
| Nc1nc(=O)[nH]cc1-c1ccc(Cl)cc1 + O[N+](=O)[O-] → Nc1nc(=O)[nH]cc1-c1ccc(Cl)c([N+](=O)[O-])c1 + O | -94 |
| Nc1nc(=O)[nH]cc1-c1ccc(Cl)cc1 + ClCl → Nc1nc(=O)[nH]cc1-c1ccc(Cl)cc1Cl + Cl | -116 |